## Heats of reaction (calculated, isolated molecules, 298.15 K, ±4 kJ/mol)

{"reaction": "CP(C)C(OC(=O)c1nn[nH]n1)C(CO)NO + methane, C → ethanol, CCO + CP(C)C(CNO)OC(=O)c1nn[nH]n1", "type": "exchange of groups with methane", "heat_of_reaction_kj_per_mol": 26, "delta_g_kj_per_mol": 11}
{"reaction": "CP(C)C(OC(=O)c1nn[nH]n1)C(CO)NO + chlorine, ClCl → CP(CCl)C(OC(=O)c1nn[nH]n1)C(CO)NO + hydrogen chloride, Cl", "type": "chlorination of a saturated carbon", "heat_of_reaction_kj_per_mol": -98, "delta_g_kj_per_mol": -95}
{"reaction": "CP(C)C(OC(=O)c1nn[nH]n1)C(CO)NO + water, O → CP(C)C(O)C(CO)NO + O=C(O)c1nn[nH]n1", "type": "hydrolysis of the C(=O)-O bond", "heat_of_reaction_kj_per_mol": 20, "delta_g_kj_per_mol": 9}
{"reaction": "CP(C)C(OC(=O)c1nn[nH]n1)C(CO)NO → C=C(NO)C(OC(=O)c1nn[nH]n1)P(C)C + water, O", "type": "loss of water", "heat_of_reaction_kj_per_mol": 29, "delta_g_kj_per_mol": -22}